Proton affinities (calculated, isolated molecules, 298.15 K, machine-learned potential, ±0.5 kcal/mol):

CC#CCC(O)[Si](C)(C)C:

ion formed: atom, proton affinity (kcal/mol)
CC#CCC([OH2+])[Si](C)(C)C: O, 201.5

CN(C)c1cc(S)n[nH]1:

CN(C)c1cc(S)[nH+][nH]1: N, 228.0
C[NH+](C)c1cc(S)n[nH]1: N, 210.6
CN(C)c1cc([SH2+])n[nH]1: S, 195.0

CC(=O)Nc1cc(C(F)(F)F)cc(Cl)n1:

CC(=O)Nc1cc(C(F)(F)F)cc(Cl)[nH+]1: N, 216.3
CC(=[OH+])Nc1cc(C(F)(F)F)cc(Cl)n1: O, 212.8

CC(=O)CCCCCO:

CC(=[OH+])CCCCCO: O, 214.8